# Calculated conformers (isolated molecules, atoms numbered as in the SMILES, hydrogens last, ±0.1 kcal/mol)

## CCOC(C)(C)ONc1c(N)ccc(N(C)c2nnco2)c1S

conformer,shape,energy above the lowest (kcal/mol)
1,C1-C2-O3-C4 171°; C2-O3-C4-C5 49°; O3-C4-O7-N8 -63°; C4-O7-N8-C9 113°; O7-N8-C9-C10 -120°,0.00
2,C1-C2-O3-C4 107°; C2-O3-C4-C5 -178°; O3-C4-O7-N8 62°; C4-O7-N8-C9 -118°; O7-N8-C9-C10 115°; hydrogen bond N11-H···O3 2.23 Å,0.10
3,C1-C2-O3-C4 69°; C2-O3-C4-C5 35°; O3-C4-O7-N8 -65°; C4-O7-N8-C9 125°; O7-N8-C9-C10 -112°; hydrogen bond N11-H···O3 2.17 Å,1.93
4,C1-C2-O3-C4 -169°; C2-O3-C4-C5 -52°; O3-C4-O7-N8 -177°; C4-O7-N8-C9 150°; O7-N8-C9-C10 -109°,4.64
5,C1-C2-O3-C4 -107°; C2-O3-C4-C5 178°; O3-C4-O7-N8 179°; C4-O7-N8-C9 -107°; O7-N8-C9-C10 -49°; hydrogen bond N11-H···O7 1.99 Å,5.61

## CCOC(C)(C)S(=O)(=O)c1snnc1Br

conformer,shape,energy above the lowest (kcal/mol)
1,C1-C2-O3-C4 -177°; C2-O3-C4-C5 -157°; O3-C4-S7-O8 -58°; C4-S7-C10-S11 -90°,0.00
2,C1-C2-O3-C4 -173°; C2-O3-C4-C5 158°; O3-C4-S7-O8 58°; C4-S7-C10-S11 -96°,0.36
3,C1-C2-O3-C4 -98°; C2-O3-C4-C5 35°; O3-C4-S7-O8 56°; C4-S7-C10-S11 -98°,1.96

## CCOC(C)(C)c1ccccc1

conformer,shape,energy above the lowest (kcal/mol)
1,C1-C2-O3-C4 166°; C2-O3-C4-C5 176°; O3-C4-C7-C8 -41°,0.00
2,C1-C2-O3-C4 -170°; C2-O3-C4-C5 72°; O3-C4-C7-C8 4°,1.97

## CCO[C@](C)(/C=C(/C(N)=O)c1nsc([Si](C)(C)C)n1)OC

conformer,shape,energy above the lowest (kcal/mol)
1,C1-C2-O3-C4 179°; C2-O3-C4-C5 -176°; O3-C4-C6-C7 33°; C6-C7-C8-N9 162°; C7-C8-N9-H31 -19°; hydrogen bond N9-H···N19 2.12 Å,0.00
2,C1-C2-O3-C4 -172°; C2-O3-C4-C5 -178°; O3-C4-C6-C7 -151°; C6-C7-C8-N9 -167°; C7-C8-N9-H31 17°; hydrogen bond N9-H···N12 2.12 Å,0.26
3,C1-C2-O3-C4 -177°; C2-O3-C4-C5 -179°; O3-C4-C6-C7 -153°; C6-C7-C8-N9 -163°; C7-C8-N9-H31 171°; hydrogen bond N9-H···N19 2.11 Å,0.87
4,C1-C2-O3-C4 112°; C2-O3-C4-C5 177°; O3-C4-C6-C7 -151°; C6-C7-C8-N9 -166°; C7-C8-N9-H31 172°; hydrogen bond N9-H···N12 2.12 Å,1.38
5,C1-C2-O3-C4 -70°; C2-O3-C4-C5 -41°; O3-C4-C6-C7 -155°; C6-C7-C8-N9 -160°; C7-C8-N9-H31 19°; hydrogen bond N9-H···N19 2.14 Å,3.37

## CCO[C@](C)(CC(C)(C)CCl)[C@]12CCNC[C@H]1CC[C@@H](C)C2

conformer,shape,energy above the lowest (kcal/mol)
1,C1-C2-O3-C4 -162°; C2-O3-C4-C5 64°; O3-C4-C6-C7 178°; C4-C6-C7-C8 82°; C6-C7-C10-Cl11 -176°; C4 on C12 equatorial; C22 on C12 axial; C18 on C17 equatorial; C4 on C12 axial; C13 on C12 equatorial; C16 on C17 axial; C21 on C20 equatorial,0.00
2,C1-C2-O3-C4 -178°; C2-O3-C4-C5 -7°; O3-C4-C6-C7 78°; C4-C6-C7-C8 78°; C6-C7-C10-Cl11 -177°,3.62
3,C1-C2-O3-C4 -177°; C2-O3-C4-C5 59°; O3-C4-C6-C7 111°; C4-C6-C7-C8 63°; C6-C7-C10-Cl11 179°,3.82
4,C1-C2-O3-C4 169°; C2-O3-C4-C5 57°; O3-C4-C6-C7 123°; C4-C6-C7-C8 -172°; C6-C7-C10-Cl11 178°; hydrogen bond N15-H···O3 2.19 Å,6.78
5,C1-C2-O3-C4 -176°; C2-O3-C4-C5 -11°; O3-C4-C6-C7 77°; C4-C6-C7-C8 79°; C6-C7-C10-Cl11 -177°,8.52

## CCO[C@](C)(CC(C)(C)CCl)[C@]12CCNC[C@@H]1CC[C@H](C)C2

conformer,shape,energy above the lowest (kcal/mol)
1,C1-C2-O3-C4 168°; C2-O3-C4-C5 -60°; O3-C4-C6-C7 38°; C4-C6-C7-C8 47°; C6-C7-C10-Cl11 -57°,0.00
2,C1-C2-O3-C4 179°; C2-O3-C4-C5 -15°; O3-C4-C6-C7 29°; C4-C6-C7-C8 -71°; C6-C7-C10-Cl11 64°,2.08
3,C1-C2-O3-C4 175°; C2-O3-C4-C5 -17°; O3-C4-C6-C7 32°; C4-C6-C7-C8 -78°; C6-C7-C10-Cl11 -66°,3.16
4,C1-C2-O3-C4 169°; C2-O3-C4-C5 -12°; O3-C4-C6-C7 20°; C4-C6-C7-C8 175°; C6-C7-C10-Cl11 62°,3.18
5,C1-C2-O3-C4 179°; C2-O3-C4-C5 58°; O3-C4-C6-C7 114°; C4-C6-C7-C8 57°; C6-C7-C10-Cl11 177°,5.39